# Tautomers (calculated, isolated molecules, 298.15 K, machine-learned potential, ±2 kJ/mol)

tautomer A: tautomer B, ΔH (A to B) (kJ/mol), ΔG (A to B) (kJ/mol)
- COC1CC=C(O)C(C(C)(C)C)C1: COC1CCC(=O)C(C(C)(C)C)C1, -49.5, -48.7
- COC1CCC(O)=C(C(C)(C)C)C1: COC1CCC(=O)C(C(C)(C)C)C1, -53.1, -51.3
- COC1CCC(O)=C(C(C)=O)C1: COC1CCC(=O)C(C(C)=O)C1, 11.8, 7.3
- C=C(O)C1CC(OC)CC=C1O: COC1CCC(=O)C(C(C)=O)C1, -78.2, -85.4
- C=C(O)C1CC(OC)CCC1=O: COC1CCC(=O)C(C(C)=O)C1, -52.5, -56.7
- C=C(O)C1=C(O)CCC(OC)C1: COC1CCC(=O)C(C(C)=O)C1, -64.5, -68.6
- COC1CCC(=O)C(C(=N)O)C1: COC1CCC(=O)C(C(N)=O)C1, -56.3, -56.8
- COC1CC=C(O)C(C(=N)O)C1: COC1CCC(=O)C(C(N)=O)C1, -99.4, -98.1
- COC1CCC(=O)C(=C(N)O)C1: COC1CCC(=O)C(C(N)=O)C1, -19.0, -19.7
- COC1CCC(O)=C(C(=N)O)C1: COC1CCC(=O)C(C(N)=O)C1, -56.1, -57.6